# Conformers, calculated (gas phase, atoms numbered as in the SMILES, hydrogens last, from a machine-learned potential, ±0.1 kcal/mol)

## C[C@]1(CCO)CCCCC[C@@H]1CO

conformer	shape	ΔE (kcal/mol)
1	C1-C2-C3-C4 169°; C2-C3-C4-O5 -84°; C3-C4-O5-H21 -170°; C10-C11-C12-O13 76°; C11-C12-O13-H35 68°	0.00
2	C1-C2-C3-C4 77°; C2-C3-C4-O5 -68°; C3-C4-O5-H21 -175°; C10-C11-C12-O13 76°; C11-C12-O13-H35 -62°	0.27
3	C1-C2-C3-C4 -46°; C2-C3-C4-O5 -179°; C3-C4-O5-H21 59°; C10-C11-C12-O13 -51°; C11-C12-O13-H35 173°	0.96
4	C1-C2-C3-C4 -169°; C2-C3-C4-O5 -66°; C3-C4-O5-H21 -169°; C10-C11-C12-O13 163°; C11-C12-O13-H35 -25°; hydrogen bond O13-H···O5 1.92 Å	1.29
5	C1-C2-C3-C4 69°; C2-C3-C4-O5 78°; C3-C4-O5-H21 176°; C10-C11-C12-O13 -52°; C11-C12-O13-H35 63°	1.82

## C[C@]1(CCO)CN[C@](/C=N/O)(OC(F)(F)F)O1

conformer	shape	ΔE (kcal/mol)
1	C1-C2-C3-C4 56°; C2-C3-C4-O5 68°; C3-C4-O5-H25 -43°; N7-C8-C9-N10 -3°; C9-N10-O11-H30 179°; hydrogen bond O5-H···O17 2.04 Å	0.00
2	C1-C2-C3-C4 -55°; C2-C3-C4-O5 -59°; C3-C4-O5-H25 -178°; N7-C8-C9-N10 -5°; C9-N10-O11-H30 180°	0.23
3	C1-C2-C3-C4 -56°; C2-C3-C4-O5 -58°; C3-C4-O5-H25 -176°; N7-C8-C9-N10 -8°; C9-N10-O11-H30 179°	0.60
4	C1-C2-C3-C4 169°; C2-C3-C4-O5 65°; C3-C4-O5-H25 166°; N7-C8-C9-N10 -96°; C9-N10-O11-H30 178°; hydrogen bond N7-H···O5 2.18 Å	0.88

## C[C@]1(CCO)CN[C@@](/C=N/O)(OC(F)(F)F)O1

conformer	shape	ΔE (kcal/mol)
1	C1-C2-C3-C4 173°; C2-C3-C4-O5 67°; C3-C4-O5-H25 -77°; N7-C8-C9-N10 3°; C9-N10-O11-H30 -179°; hydrogen bond O5-H···N7 2.02 Å	0.00
2	C1-C2-C3-C4 -54°; C2-C3-C4-O5 -54°; C3-C4-O5-H25 -69°; N7-C8-C9-N10 -8°; C9-N10-O11-H30 -179°; hydrogen bond N7-H···N10 2.19 Å	1.23
3	C1-C2-C3-C4 60°; C2-C3-C4-O5 -79°; C3-C4-O5-H25 180°; N7-C8-C9-N10 -12°; C9-N10-O11-H30 -179°	1.70
4	C1-C2-C3-C4 -78°; C2-C3-C4-O5 64°; C3-C4-O5-H25 174°; N7-C8-C9-N10 -8°; C9-N10-O11-H30 -179°; hydrogen bond N7-H···N10 2.18 Å	2.23
5	C1-C2-C3-C4 -45°; C2-C3-C4-O5 -58°; C3-C4-O5-H25 -174°; N7-C8-C9-N10 4°; C9-N10-O11-H30 -179°	2.39

## C[C@]1(CCO)CNCS[C@@H]1OCc1ncc(/N=N/c2nnco2)[nH]1

conformer	shape	ΔE (kcal/mol)
1	C1-C2-C3-C4 -79°; C2-C3-C4-O5 -82°; C3-C4-O5-H32 21°; S9-C10-O11-C12 71°; C10-O11-C12-C13 -170°; C1 on C2 equatorial; C3 on C2 axial; O11 on C10 axial; hydrogen bond O5-H···N7 1.97 Å	0.00
2	C1-C2-C3-C4 43°; C2-C3-C4-O5 62°; C3-C4-O5-H32 172°; S9-C10-O11-C12 74°; C10-O11-C12-C13 -171°; C1 on C2 equatorial; C3 on C2 axial; O11 on C10 axial	1.73
3	C1-C2-C3-C4 37°; C2-C3-C4-O5 58°; C3-C4-O5-H32 178°; S9-C10-O11-C12 79°; C10-O11-C12-C13 83°; C1 on C2 equatorial; C3 on C2 axial; O11 on C10 axial; hydrogen bond N24-H···O5 1.91 Å	2.07
4	C1-C2-C3-C4 172°; C2-C3-C4-O5 60°; C3-C4-O5-H32 -61°; S9-C10-O11-C12 75°; C10-O11-C12-C13 -178°; hydrogen bond O5-H···N7 1.92 Å	3.41
5	C1-C2-C3-C4 169°; C2-C3-C4-O5 -77°; C3-C4-O5-H32 -76°; S9-C10-O11-C12 68°; C10-O11-C12-C13 172°	6.16